## Acidities (computed, gas phase, 298.15 K, from a machine-learned potential, ±0.5 kcal/mol)

### O=C(F)CCl

ion formed: atom, deprotonation enthalpy (kcal/mol)
O=C(F)[CH-]Cl: C, 349.6

### NCCOC(=O)c1cc(Cl)ncc1B(O)O

NCCOC(=O)c1cc(Cl)ncc1B([O-])O: O, 342.8
[NH-]CCOC(=O)c1cc(Cl)ncc1B(O)O: N, 377.3

### CC(=O)OC=CCN

[CH2-]C(=O)OC=CCN: C, 360.5
CC(=O)OC=CC[NH-]: N, 390.1